Conformers of CC(C)NNc1cc2c(cn1)OCCCC2 (computed, gas phase, atoms numbered as in the SMILES, hydrogens last, from a machine-learned potential, ±0.4 kJ/mol)

conformer,shape,relative energy (kJ/mol)
1,C1-C2-N4-N5 164°; C2-N4-N5-C6 -94°; N4-N5-C6-C7 -167°,0.00
2,C1-C2-N4-N5 55°; C2-N4-N5-C6 -110°; N4-N5-C6-C7 -167°; hydrogen bond N4-H···N11 2.17 Å,4.79
3,C1-C2-N4-N5 74°; C2-N4-N5-C6 94°; N4-N5-C6-C7 166°,9.71
4,C1-C2-N4-N5 -168°; C2-N4-N5-C6 -99°; N4-N5-C6-C7 -32°,10.03
5,C1-C2-N4-N5 65°; C2-N4-N5-C6 -97°; N4-N5-C6-C7 -31°,15.92